Electron affinities of radicals (computed, isolated molecules, 298.15 K, ±0.6 kcal/mol):

radical	anion	electron affinity (kcal/mol)
COc1ccc2ccc([NH])cc2n1	COc1ccc2ccc([NH-])cc2n1	47.8